# Isomers, computed (isolated molecules, 298.15 K)

## C7H14BrN (±0.008 eV)

isomer: ΔH relative to the lowest isomer listed (eV)
- C[C@@H]1CCNC[C@]1(C)Br: 0.000
- C[C@@H]1CCNC[C@@]1(C)Br: 0.067

## C11H11ClO2 (±0.01 eV)

- CC(=O)O/C=C(\C)c1ccc(Cl)cc1: 0.000
- CC(=O)O/C=C(/C)c1ccc(Cl)cc1: 0.040

## C11H24N3O3PS4 (±0.014 eV)

- CP(C)[C@@]1(NS(=O)(=O)[C@@H]2OCCS2)SC[C@@H](S)CN[C@@H]1CN: 0.000
- CP(C)[C@@]1(NS(=O)(=O)[C@H]2OCCS2)SC[C@@H](S)CN[C@H]1CN: 0.176
- CP(C)[C@@]1(NS(=O)(=O)[C@@H]2OCCS2)SC[C@@H](S)CN[C@H]1CN: 0.202
- CP(C)[C@@]1(NS(=O)(=O)[C@@H]2OCCS2)SC[C@H](S)CN[C@@H]1CN: 0.263

## C6H10N2O4 (±0.02 eV)

- CC(=O)NCOC(=O)CC(N)=O: 0.000
- CC(=O)COC(=O)NCC(N)=O: 0.306
- CC(=O)[C@@H](N)C(=O)OCC(N)=O: 0.688
- C=C[C@@H](OC(=O)CCN)[N+](=O)[O-]: 4.535
- COC(CCC#N)(OC)[N+](=O)[O-]: 5.051
- CN(C)CC(=O)C(=O)C[N+](=O)[O-]: 5.224

## C10H17Br (±0.009 eV)

- C=C[C@@H](Br)C[C@H](C=C)C(C)C: 0.000
- C=C[C@@H](Br)C[C@@H](C=C)C(C)C: 0.011

## C7H7ClO (±0.018 eV)

- Cc1cccc(O)c1Cl: 0.000
- ClCOc1ccccc1: 0.632
- O=C1C=CC=C[C@@H]1CCl: 1.014
- C=C(C)c1ccc(Cl)o1: 1.324
- ClC/C=C/c1ccco1: 1.325
- C#C[C@@H](C=O)/C=C/CCl: 2.988

## C11H20N2O2 (±0.011 eV)

- O=CN[C@@H]1CC[C@H](O)CC[C@@H]2CCN[C@H]21: 0.000
- O=CN[C@@H]1CC[C@@H](O)CC[C@H]2CCN[C@H]21: 0.040
- O=CN[C@@H]1CC[C@@H](O)CC[C@H]2CCN[C@@H]21: 0.062
- O=CN[C@@H]1CC[C@@H](O)CC[C@@H]2CCN[C@@H]21: 0.199

## C11H18 (±0.02 eV)

- C1C[C@@H]2C[C@@H]3CCC[C@@H]3[C@@H]2C1: 0.000
- C1C[C@@H]2C[C@H](C1)[C@@H](C1CC1)C2: 0.747
- CC[C@@H]1CCC=C1C1CCC1: 1.233
- CC(C)C#CC1CCCCC1: 1.336
- C=C(C)C(=C)/C=C/C(C)(C)C: 1.366
- C#C[C@@H]1CCCC[C@@H]1C(C)C: 1.456
- C1CC[C@@H]2C[C@H]3CC[C@@]23CC1: 1.459
- C=CC/C=C/C(=C)C(C)(C)C: 1.668
- C=C(/C=C/C1CCC1)C(C)C: 1.791
- C/C(=C\C1CCC1)C1CCC1: 2.154
- C#CC[C@@H]1CC[C@H]1C(C)(C)C: 2.321
- C1CC([C@@H]2CC[C@H]2C2CC2)C1: 2.471